## Isomers, computed (isolated molecules, 298.15 K)

### C6H11NOS (±0.19 kcal/mol)

| isomer | ΔH relative to the lowest isomer listed (kcal/mol) |
| --- | --- |
| C#C[C@@H](CN)C[S@@](C)=O | 0.0 |
| C#C[C@@H](CN)C[S@](C)=O | 0.8 |

### C6H10N2O2 (±0.2 kcal/mol)

| isomer | ΔH relative to the lowest isomer listed (kcal/mol) |
| --- | --- |
| O/N=C/C1(/C=N/O)CCC1 | 0.0 |
| O/N=C\C1(/C=N/O)CCC1 | 0.4 |
| O/N=C\C1(/C=N\O)CCC1 | 1.1 |

### C9H10O2 (±0.2 kcal/mol)

| isomer | ΔH relative to the lowest isomer listed (kcal/mol) |
| --- | --- |
| OO/C=C/Cc1ccccc1 | 0.0 |
| OO/C=C\Cc1ccccc1 | 0.5 |

### C10H16OP2 (±0.6 kcal/mol)

| isomer | ΔH relative to the lowest isomer listed (kcal/mol) |
| --- | --- |
| CP(C)c1cccc(P(C)(C)=O)c1 | 0.0 |
| COc1ccc(C[P@@H]P(C)C)cc1 | 44.9 |
| COc1ccc([P@@H]CP(C)C)cc1 | 49.4 |

### C11H10ClNO2 (±0.7 kcal/mol)

| isomer | ΔH relative to the lowest isomer listed (kcal/mol) |
| --- | --- |
| N#C[C@@H](CCC(=O)O)c1ccc(Cl)cc1 | 0.0 |
| COC(=O)C[C@@H](C#N)c1ccc(Cl)cc1 | 12.0 |

### C12H17N5O5S2 (±0.3 kcal/mol)

| isomer | ΔH relative to the lowest isomer listed (kcal/mol) |
| --- | --- |
| CSc1ncc(C(=O)N[C@@H]2C[C@@H]2NS(=O)(=O)[C@@H]2CCOCO2)nn1 | 0.0 |
| CSc1ncc(C(=O)N[C@@H]2C[C@@H]2NS(=O)(=O)[C@H]2CCOCO2)nn1 | 0.9 |
| CSc1ncc(C(=O)N[C@@H]2C[C@H]2NS(=O)(=O)[C@@H]2CCOCO2)nn1 | 1.9 |
| CSc1ncc(C(=O)N[C@@H]2C[C@H]2NS(=O)(=O)[C@H]2CCOCO2)nn1 | 3.9 |

### C11H11NO (±0.2 kcal/mol)

| isomer | ΔH relative to the lowest isomer listed (kcal/mol) |
| --- | --- |
| C=C/C=C(/C(N)=O)c1ccccc1 | 0.0 |
| C=C/C=C(\C(N)=O)c1ccccc1 | 1.6 |

### C6H10FNO2 (±0.2 kcal/mol)

| isomer | ΔH relative to the lowest isomer listed (kcal/mol) |
| --- | --- |
| C/N=C(\CF)CC(=O)OC | 0.0 |
| C/N=C(/CF)CC(=O)OC | 0.3 |